Reaction thermochemistry (calculated, gas phase, 298.15 K, from a machine-learned potential, ±0.8 kcal/mol)

{"reaction": "COC(=O)CC(=O)c1cccc(C)c1 + O[N+](=O)[O-] (nitric acid) = COC(=O)CC(=O)c1cc(C)ccc1[N+](=O)[O-] + O (water)", "delta_h_kcal_per_mol": -25.8, "gibbs_energy_of_reaction_kcal_per_mol": -23.7, "log10_k": 17.4}
{"reaction": "COC(=O)CC(=O)c1cccc(C)c1 + NO (hydroxylamine) = COC(=O)CC(=NO)c1cccc(C)c1 + O (water)", "delta_h_kcal_per_mol": -10.5, "gibbs_energy_of_reaction_kcal_per_mol": -8.8, "log10_k": 6.5}
{"reaction": "COC(=O)CC(=O)c1cccc(C)c1 + O (water) = CO (methanol) + Cc1cccc(C(=O)CC(=O)O)c1", "delta_h_kcal_per_mol": 4.8, "gibbs_energy_of_reaction_kcal_per_mol": 3.7, "log10_k": -2.7}
{"reaction": "COC(=O)CC(=O)c1cccc(C)c1 + CO (methanol) = COC(=O)CC(O)(OC)c1cccc(C)c1", "delta_h_kcal_per_mol": -11.7, "gibbs_energy_of_reaction_kcal_per_mol": 1.8, "log10_k": -1.3}